Vibrations, calculated (isolated molecules, harmonic)

CN(C)[C@@H]1C[C@@H]2CCCOCC[C@H]2[C@H](C(=O)Nc2cncnc2)C1, C18H28N4O2

Harmonic vibrations (cm^-1): 25, 28, 56, 58, 72, 84, 109, 133, 142, 163, 191, 197, 212, 225, 243, 252, 265, 291, 309, 328, 337, 347, 359, 368, 388, 415, 425, 458, 478, 488, 504, 515, 516, 541, 565, 582, 630, 675, 690, 738, 774, 788, 806, 826, 833, 859, 880, 882, 900, 916, 920, 935, 946, 958, 976, 980, 998, 1010, 1030, 1053, 1056, 1061, 1065, 1070, 1080, 1105, 1119, 1128, 1136, 1148, 1152, 1160, 1175, 1191, 1202, 1207, 1215, 1221, 1232, 1244, 1262, 1266, 1284, 1285, 1295, 1305, 1314, 1320, 1327, 1330, 1354, 1356, 1367, 1371, 1374, 1385, 1392, 1401, 1404, 1406, 1415, 1418, 1424, 1446, 1451, 1466, 1475, 1476, 1484, 1490, 1494, 1498, 1504, 1507, 1509, 1517, 1523, 1523, 1584, 1627, 1662, 1737, 2937, 2965, 2968, 2993, 3007, 3012, 3022, 3029, 3030, 3037, 3044, 3048, 3056, 3060, 3062, 3070, 3076, 3083, 3090, 3091, 3093, 3100, 3141, 3143, 3152, 3196, 3244, 3292
Zero-point energy: 1200 kJ/mol
Entropy at 298.15 K (vibrations below 60 cm^-1 counted as 60): 636.2 J/(mol K)
Rotational constants (GHz): 0.399, 0.146, 0.126

CN(C)[C@@H]1C[C@H]2CCCOCC[C@@H]2[C@@H](C(=O)Nc2cncnc2)C1, C18H28N4O2

Harmonic vibrations (cm^-1): 12, 27, 37, 50, 54, 61, 70, 103, 118, 133, 168, 180, 223, 238, 243, 248, 253, 291, 308, 309, 336, 349, 364, 391, 408, 415, 420, 445, 473, 476, 498, 508, 519, 534, 537, 606, 625, 641, 691, 733, 737, 761, 793, 816, 834, 862, 867, 877, 895, 898, 914, 937, 964, 975, 975, 1001, 1001, 1023, 1030, 1037, 1052, 1060, 1067, 1072, 1095, 1107, 1113, 1127, 1130, 1140, 1146, 1152, 1159, 1173, 1185, 1196, 1208, 1214, 1225, 1237, 1240, 1265, 1279, 1286, 1296, 1299, 1305, 1316, 1323, 1327, 1354, 1363, 1368, 1372, 1378, 1379, 1390, 1396, 1401, 1404, 1410, 1411, 1429, 1440, 1445, 1466, 1474, 1481, 1487, 1489, 1498, 1500, 1502, 1505, 1512, 1516, 1524, 1531, 1551, 1612, 1628, 1756, 2906, 2938, 2944, 2991, 2995, 2997, 3020, 3022, 3027, 3031, 3041, 3042, 3051, 3066, 3070, 3082, 3083, 3086, 3091, 3095, 3096, 3107, 3130, 3134, 3139, 3199, 3248, 3622
Zero-point energy: 1198 kJ/mol
Entropy at 298.15 K (vibrations below 60 cm^-1 counted as 60): 652.8 J/(mol K)
Rotational constants (GHz): 0.330, 0.142, 0.108

COC(=O)CCCCCN(C)C, C9H19NO2

Harmonic vibrations (cm^-1): 17, 27, 57, 73, 92, 98, 154, 175, 196, 203, 255, 267, 294, 316, 349, 381, 401, 431, 483, 570, 591, 705, 728, 782, 845, 873, 914, 942, 984, 1025, 1044, 1070, 1082, 1106, 1115, 1120, 1130, 1166, 1181, 1186, 1210, 1218, 1230, 1283, 1292, 1311, 1324, 1328, 1343, 1384, 1398, 1417, 1426, 1442, 1469, 1471, 1480, 1483, 1490, 1496, 1496, 1502, 1506, 1510, 1512, 1514, 1519, 1795, 2916, 2931, 2938, 3024, 3036, 3042, 3049, 3062, 3065, 3069, 3073, 3082, 3084, 3085, 3106, 3121, 3128, 3145, 3179
Zero-point energy: 732 kJ/mol
Entropy at 298.15 K (vibrations below 60 cm^-1 counted as 60): 508.6 J/(mol K)
Rotational constants (GHz): 1.838, 0.317, 0.301

CC(=O)C/C=C(/C)CCO, C8H14O2

Harmonic vibrations (cm^-1): 40, 82, 98, 107, 127, 153, 195, 221, 264, 313, 338, 390, 444, 458, 531, 574, 580, 632, 756, 810, 837, 877, 896, 962, 988, 1008, 1033, 1066, 1074, 1096, 1131, 1182, 1197, 1214, 1240, 1283, 1340, 1352, 1391, 1398, 1402, 1418, 1423, 1452, 1472, 1485, 1487, 1494, 1502, 1515, 1730, 1769, 3009, 3026, 3034, 3037, 3044, 3083, 3084, 3093, 3099, 3114, 3126, 3144, 3166, 3741
Zero-point energy: 548 kJ/mol
Entropy at 298.15 K (vibrations below 60 cm^-1 counted as 60): 445.2 J/(mol K)
Rotational constants (GHz): 1.957, 0.856, 0.708